Isomers (calculated, gas phase, 298.15 K)

C19H26O4S (±0.3 kcal/mol)

| isomer | relative enthalpy (kcal/mol) |
| --- | --- |
| COC(=O)C(=O)[C@@H]1CCCC[C@@H]1C#C[C@@H]1[C@@H]2C[C@H](O)S[C@H]2C[C@H]1C | 5.7 |
| COC(=O)C(=O)[C@@H]1CCCC[C@@H]1C#C[C@@H]1[C@@H]2C[C@H](O)S[C@@H]2C[C@H]1C | 0.0 |
| COC(=O)C(=O)[C@@H]1CCCC[C@@H]1C#C[C@@H]1[C@H]2C[C@@H](O)S[C@@H]2C[C@H]1C | 6.8 |
| COC(=O)C(=O)[C@@H]1CCCC[C@@H]1C#C[C@H]1[C@H]2C[C@@H](O)S[C@H]2C[C@@H]1C | 3.4 |

C11H17NO (±0.2 kcal/mol)

| isomer | relative enthalpy (kcal/mol) |
| --- | --- |
| C#C[C@@H]1CC[C@@H]2CNCO[C@]2(C)C1 | 3.5 |
| C#C[C@@H]1CC[C@@H]2CNCO[C@@]2(C)C1 | 4.9 |
| C#C[C@@H]1CC[C@H]2CNCO[C@@]2(C)C1 | 4.1 |
| C#C[C@@H]1CC[C@H]2CNCO[C@]2(C)C1 | 0.0 |

C9H6N4O3 (±0.7 kcal/mol)

| isomer | relative enthalpy (kcal/mol) |
| --- | --- |
| O=C(Oc1cncnc1)Oc1ccncn1 | 0.0 |
| COC#COc1onc(C#N)c1C#CNN | 187.4 |
| O=Cc1ccc(OC(=O)n2ncnn2)cc1 | 28.7 |
| NC(=O)c1ccc2nc([N+](=O)[O-])cnc2c1 | 40.1 |
| O=CN(C(=O)c1ccccc1)c1nnon1 | 47.7 |

C5H8O3 (±0.18 kcal/mol)

| isomer | relative enthalpy (kcal/mol) |
| --- | --- |
| CC(=O)O[C@@H]1C[C@H]1O | 0.0 |
| CC(=O)O[C@@H]1C[C@@H]1O | 0.3 |

C8H11BrN4O6S2 (±0.3 kcal/mol)

| isomer | relative enthalpy (kcal/mol) |
| --- | --- |
| COCOC(=O)[C@@H]1C[C@](Br)(S(=O)(=O)Nc2nnno2)CS1 | 0.0 |
| COCOC(=O)[C@@H]1C[C@@](Br)(S(=O)(=O)Nc2nnno2)CS1 | 0.5 |

C7H9ClO2 (±0.2 kcal/mol)

| isomer | relative enthalpy (kcal/mol) |
| --- | --- |
| C=C(C)/C(O)=C\C(=O)CCl | 13.5 |
| C=C(C)/C(O)=C/C(=O)CCl | 0.0 |

C8H11NO3S (±0.2 kcal/mol)

| isomer | relative enthalpy (kcal/mol) |
| --- | --- |
| C=C[C@@H](CC#N)O/C=C/S(C)(=O)=O | 0.0 |
| C=C[C@@H](CC#N)O/C=C\S(C)(=O)=O | 2.5 |

C5H9N4O2P (±0.2 kcal/mol)

| isomer | relative enthalpy (kcal/mol) |
| --- | --- |
| C[P@@](C/C=N/O)n1cnnc1O | 0.7 |
| C[P@@](C/C=N\O)n1cnnc1O | 0.0 |